Enthalpies of isomers of C9H12O, computed (isolated molecules, 298.15 K, ±0.8 kJ/mol):

isomer                      ΔH relative to the lowest isomer listed (kJ/mol)
C#C/C=C/[C@@H]1C[C@H]1CCO   12.2
C#C/C=C/[C@@H]1C[C@@H]1CCO  10.1
C#C/C=C\[C@@H]1C[C@@H]1CCO  9.0
C#C/C=C\[C@@H]1C[C@H]1CCO   0.0